**Isomers, calculated (gas phase, 298.15 K)**

**C11H12BrN (±0.6 kcal/mol)**

| isomer | enthalpy above the lowest of these (kcal/mol) |
| --- | --- |
| CC(C)c1cccc2cc(Br)[nH]c12 | 0.0 |
| C#CC[C@@H](Br)Cc1ccc(N)cc1 | 37.6 |

**C2HF3N4O (±0.5 kcal/mol)**

| isomer | enthalpy above the lowest of these (kcal/mol) |
| --- | --- |
| FC(F)(F)Oc1nn[nH]n1 | 0.0 |
| FC(F)(F)Nc1nnon1 | 24.2 |

**C9H7NO2S (±0.2 kcal/mol)**

| isomer | enthalpy above the lowest of these (kcal/mol) |
| --- | --- |
| N#C/C=C/C(=O)OCc1cccs1 | 0.0 |
| N#C/C=C\C(=O)OCc1cccs1 | 2.5 |